Proton affinities, computed (gas phase, 298.15 K, from a machine-learned potential, ±0.4 kcal/mol):

CBOC

| ion formed | atom | proton affinity (kcal/mol) |
| --- | --- | --- |
| CB[OH+]C | O | 183.7 |

CBOc1ccccc1

| ion formed | atom | proton affinity (kcal/mol) |
| --- | --- | --- |
| CB[OH+]c1ccccc1 | O | 183.6 |

CBP(C)C

| ion formed | atom | proton affinity (kcal/mol) |
| --- | --- | --- |
| CB[PH+](C)C | P | 221.3 |

CBS

| ion formed | atom | proton affinity (kcal/mol) |
| --- | --- | --- |
| CB[SH2+] | S | 173.6 |

CBS(C)(=O)=O

| ion formed | atom | proton affinity (kcal/mol) |
| --- | --- | --- |
| CBS(C)(=O)=[OH+] | O | 193.7 |

CBSC

| ion formed | atom | proton affinity (kcal/mol) |
| --- | --- | --- |
| CB[SH+]C | S | 185.4 |